# Reaction thermochemistry, calculated (isolated molecules, 298.15 K, ±1 kcal/mol)

reaction: type | ΔH (kcal/mol)
- CC(c1ccccc1)c1cc(COc2cnccn2)ncc1Cl + Cl ⇌ CC(c1ccccc1)c1ccnc(COc2cnccn2)c1 + ClCl: reverse of the chlorination of the aromatic ring | 27.7
- CCc1ccnc(COc2cnccn2)c1 + Cc1ccccc1 ⇌ CC(c1ccccc1)c1ccnc(COc2cnccn2)c1 + C: reverse of the exchange of groups with methane | -4.8
- CCc1cn[nH]n1 + Cc1ccccc1 ⇌ CC(c1ccccc1)c1cn[nH]n1 + C: reverse of the exchange of groups with methane | -3.6
- CC(Cl)(c1ccccc1)c1cn[nH]n1 + Cl ⇌ CC(c1ccccc1)c1cn[nH]n1 + ClCl: reverse of the chlorination of a saturated carbon | 28.8
- ClCC(c1ccccc1)c1cncnc1 + Cl ⇌ CC(c1ccccc1)c1cncnc1 + ClCl: reverse of the chlorination of a saturated carbon | 27.9
- CC(Cl)(c1ccccc1)c1cncnc1 + Cl ⇌ CC(c1ccccc1)c1cncnc1 + ClCl: reverse of the chlorination of a saturated carbon | 28.6
- CC(Cl)(c1ccccc1N)N(C(=O)c1ncc[nH]1)C(F)F + Cl ⇌ CC(c1ccccc1N)N(C(=O)c1ncc[nH]1)C(F)F + ClCl: reverse of the chlorination of a saturated carbon | 21.3
- CC(c1ccccc1N)N(C(=O)c1nc([N+](=O)[O-])c[nH]1)C(F)F + O ⇌ CC(c1ccccc1N)N(C(=O)c1ncc[nH]1)C(F)F + O[N+](=O)[O-]: reverse of the nitration of the aromatic ring with nitric acid | 26.7
- CC(c1cccc(Cl)n1)c1ccnc2oc3ncncc3c12 + Cl ⇌ CC(c1ccccn1)c1ccnc2oc3ncncc3c12 + ClCl: reverse of the chlorination of the aromatic ring | 30.5
- CC(c1ccccn1)c1ccnc2oc3nc([N+](=O)[O-])ncc3c12 + O ⇌ CC(c1ccccn1)c1ccnc2oc3ncncc3c12 + O[N+](=O)[O-]: reverse of the nitration of the aromatic ring with nitric acid | 24.4
- CCc1cnncc1C=NO + Cc1cccnc1 ⇌ CC(c1cccnc1)c1cnncc1C=NO + C: reverse of the exchange of groups with methane | -2.6
- CC(c1ccc([N+](=O)[O-])nc1)c1cnncc1C=NO + O ⇌ CC(c1cccnc1)c1cnncc1C=NO + O[N+](=O)[O-]: reverse of the nitration of the aromatic ring with nitric acid | 28.8
- CCc1ccn[nH]1 + Cc1ccc(S)c(F)c1C(F)(F)F ⇌ CC(c1ccn[nH]1)c1ccc(S)c(F)c1C(F)(F)F + C: reverse of the exchange of groups with methane | -3.4
- CC + Fc1c(S)ccc(Cc2ccn[nH]2)c1C(F)(F)F ⇌ CC(c1ccn[nH]1)c1ccc(S)c(F)c1C(F)(F)F + C: reverse of the exchange of groups with methane | -3.8
- CC1CCCC1 + CCc1ccncc1 ⇌ CC(c1ccncc1)C1CCCC1 + C: reverse of the exchange of groups with methane | -4.4
- CCC1CCCC1 + Cc1ccncc1 ⇌ CC(c1ccncc1)C1CCCC1 + C: reverse of the exchange of groups with methane | -4.4